Computed enthalpies of isomers of C7H8O2S2 (isolated molecules, 298.15 K, from a machine-learned potential, ±2 kJ/mol)

{"isomer": "O=C(O)[C@@H](CS)c1cccs1", "enthalpy_above_the_lowest_of_these_kj_per_mol": 0}
{"isomer": "O=C(O)[C@@H](S)Cc1cccs1", "enthalpy_above_the_lowest_of_these_kj_per_mol": 1}
{"isomer": "C=Cc1ccc(S(C)(=O)=O)s1", "enthalpy_above_the_lowest_of_these_kj_per_mol": 139}
{"isomer": "S=C(CS)OCc1ccco1", "enthalpy_above_the_lowest_of_these_kj_per_mol": 156}
{"isomer": "C[S@@](=O)c1ccc([C@@H]2CO2)s1", "enthalpy_above_the_lowest_of_these_kj_per_mol": 263}